Enthalpies of homolysis, calculated (isolated molecules, 298.15 K, ±2 kJ/mol):

CC(C)CC(=O)c1cccc(C=O)c1

bond	radicals formed	enthalpy of homolysis (kJ/mol)
C-C	isopropyl radical, C[CH]C + [CH2]C(=O)c1cccc(C=O)c1	345.6
C-C	[CH2]C(C)C + O=[C]c1cccc(C=O)c1	356.9
C-C	methyl radical, [CH3] + C[CH]CC(=O)c1cccc(C=O)c1	370.4
C-H	CC(C)CC(=O)c1cccc([C]=O)c1 + hydrogen atom, [H]	381.3
C-H	CC(C)[CH]C(=O)c1cccc(C=O)c1 + hydrogen atom, [H]	384.0
C-H	C[C](C)CC(=O)c1cccc(C=O)c1 + hydrogen atom, [H]	404.7
C-C	CC(C)C[C]=O + O=Cc1c[c]ccc1	409.1
C-C	CC(C)CC(=O)c1c[c]ccc1 + formyl radical, [CH]=O	413.8
C-H	[CH2]C(C)CC(=O)c1cccc(C=O)c1 + hydrogen atom, [H]	426.1
C-H	CC(C)CC(=O)c1[c]ccc(C=O)c1 + hydrogen atom, [H]	468.7
C-H	CC(C)CC(=O)c1[c]c(C=O)ccc1 + hydrogen atom, [H]	471.3
C-H	CC(C)CC(=O)c1c[c]cc(C=O)c1 + hydrogen atom, [H]	473.1
C-H	CC(C)CC(=O)c1cc[c]c(C=O)c1 + hydrogen atom, [H]	474.9

CC(C)(C)CC=CCC#N

bond	radicals formed	enthalpy of homolysis (kJ/mol)
C-C	tert-butyl radical, C[C](C)C + [CH2]C=CCC#N	305.6
C-H	CC(C)(C)CC=C[CH]C#N + hydrogen atom, [H]	337.9
C-C	methyl radical, [CH3] + C[C](C)CC=CCC#N	367.3
C-H	CC(C)(C)[CH]C=CCC#N + hydrogen atom, [H]	372.6
C-C	[CH]=CCC(C)(C)C + [CH2]C#N	396.0
C-H	[CH2]C(C)(C)CC=CCC#N + hydrogen atom, [H]	429.2
C-C	[CH2]C(C)(C)C + [CH]=CCC#N	431.3
C-C	[CH2]C=CCC(C)(C)C + [C]#N	443.7
C-H	CC(C)(C)C[C]=CCC#N + hydrogen atom, [H]	453.8
C-H	CC(C)(C)CC=[C]CC#N + hydrogen atom, [H]	462.4

C#Cc1cccc(CCF)c1

bond	radicals formed	enthalpy of homolysis (kJ/mol)
C-C	C#Cc1cccc([CH2])c1 + [CH2]F	334.9
C-H	C#Cc1cccc([CH]CF)c1 + hydrogen atom, [H]	376.4
C-H	C#Cc1cccc(C[CH]F)c1 + hydrogen atom, [H]	418.3
C-C	C#Cc1c[c]ccc1 + [CH2]CF	434.4
C-H	C#Cc1c[c]cc(CCF)c1 + hydrogen atom, [H]	472.6
C-H	C#Cc1cc[c]c(CCF)c1 + hydrogen atom, [H]	472.8
C-F	C#Cc1cccc(C[CH2])c1 + fluorine atom, [F]	474.0
C-H	C#Cc1[c]c(CCF)ccc1 + hydrogen atom, [H]	476.6
C-H	C#Cc1[c]ccc(CCF)c1 + hydrogen atom, [H]	478.2
C-H	[C]#Cc1cccc(CCF)c1 + hydrogen atom, [H]	547.2
C-C	[C]#C + FCCc1c[c]ccc1	584.3

C#CC1CCCCC1C(N)=O

bond	radicals formed	enthalpy of homolysis (kJ/mol)
C-H	C#C[C]1CCCCC1C(N)=O + hydrogen atom, [H]	362.4
C-C	C#CC1[CH]CCCC1 + N[C]=O	365.9
C-H	C#CC1CCCC[C]1C(N)=O + hydrogen atom, [H]	393.0
C-H	C#CC1CC[CH]CC1C(N)=O + hydrogen atom, [H]	414.8
C-N	C#CC1CCCCC1[C]=O + amino radical, [NH2]	414.8
C-H	C#CC1C[CH]CCC1C(N)=O + hydrogen atom, [H]	415.6
C-H	C#CC1CCC[CH]C1C(N)=O + hydrogen atom, [H]	417.3
C-H	C#CC1[CH]CCCC1C(N)=O + hydrogen atom, [H]	417.8
N-H	C#CC1CCCCC1C([NH])=O + hydrogen atom, [H]	469.7
C-C	[C]#C + NC(=O)C1[CH]CCCC1	523.1
C-H	[C]#CC1CCCCC1C(N)=O + hydrogen atom, [H]	555.5

C=CC(O)OC#N

bond	radicals formed	enthalpy of homolysis (kJ/mol)
C-O	C=C[CH]O + N#C[O]	224.8
C-O	C=C[CH]OC#N + hydroxyl radical, [OH]	367.0
C-H	C=C[C](O)OC#N + hydrogen atom, [H]	370.1
C-C	vinyl radical, [CH]=C + N#CO[CH]O	426.6
O-H	C=CC([O])OC#N + hydrogen atom, [H]	452.4
C-O	C=CC([O])O + [C]#N	453.8
C-H	C=[C]C(O)OC#N + hydrogen atom, [H]	466.8
C-H	[CH]=CC(O)OC#N + hydrogen atom, [H]	467.2

NCC=NCCc1ccccc1

bond	radicals formed	enthalpy of homolysis (kJ/mol)
C-C	[CH2]N=CCN + benzyl radical, [CH2]c1ccccc1	284.1
C-N	amino radical, [NH2] + [CH2]C=NCCc1ccccc1	315.1
C-H	N[CH]C=NCCc1ccccc1 + hydrogen atom, [H]	317.7
C-N	[N]=CCN + [CH2]Cc1ccccc1	323.4
C-C	[CH2]N + [CH]=NCCc1ccccc1	352.8
C-H	NCC=N[CH]Cc1ccccc1 + hydrogen atom, [H]	368.3
C-H	NCC=NC[CH]c1ccccc1 + hydrogen atom, [H]	377.7
C-H	NC[C]=NCCc1ccccc1 + hydrogen atom, [H]	407.4
N-H	[NH]CC=NCCc1ccccc1 + hydrogen atom, [H]	418.2
C-C	[CH2]CN=CCN + phenyl radical, [c]1ccccc1	436.6
C-H	NCC=NCCc1[c]cccc1 + hydrogen atom, [H]	470.2
C-H	NCC=NCCc1c[c]ccc1 + hydrogen atom, [H]	470.6
C-H	NCC=NCCc1cc[c]cc1 + hydrogen atom, [H]	472.3

O=CC1CCC(C(F)(F)F)C1

bond	radicals formed	enthalpy of homolysis (kJ/mol)
C-C	formyl radical, [CH]=O + FC(F)(F)C1C[CH]CC1	335.4
C-H	O=C[C]1CCC(C(F)(F)F)C1 + hydrogen atom, [H]	361.3
C-H	O=[C]C1CCC(C(F)(F)F)C1 + hydrogen atom, [H]	373.9
C-H	O=CC1[CH]CC(C(F)(F)F)C1 + hydrogen atom, [H]	403.2
C-H	O=CC1C[CH]C(C(F)(F)F)C1 + hydrogen atom, [H]	406.5
C-H	O=CC1[CH]C(C(F)(F)F)CC1 + hydrogen atom, [H]	407.3
C-H	O=CC1CC[C](C(F)(F)F)C1 + hydrogen atom, [H]	409.2
C-C	O=CC1C[CH]CC1 + F[C](F)F	411.3
C-F	O=CC1CCC([C](F)F)C1 + fluorine atom, [F]	535.2

CC(=O)OCC(C)(C)S(C)(=O)=O

bond	radicals formed	enthalpy of homolysis (kJ/mol)
C-S	C[C](C)COC(C)=O + C[S](=O)=O	296.4
C-S	CC(=O)OCC(C)(C)[S](=O)=O + methyl radical, [CH3]	297.0
C-C	[CH2]OC(C)=O + C[C](C)S(C)(=O)=O	364.7
C-C	C[C](COC(C)=O)S(C)(=O)=O + methyl radical, [CH3]	367.7
C-O	CC([O])=O + [CH2]C(C)(C)S(C)(=O)=O	369.6
C-C	methyl radical, [CH3] + CC(C)(CO[C]=O)S(C)(=O)=O	400.8
C-H	CC(=O)O[CH]C(C)(C)S(C)(=O)=O + hydrogen atom, [H]	410.5
C-H	[CH2]C(=O)OCC(C)(C)S(C)(=O)=O + hydrogen atom, [H]	416.9
C-O	acetyl radical, C[C]=O + CC(C)(C[O])S(C)(=O)=O	417.2
C-H	[CH2]C(C)(COC(C)=O)S(C)(=O)=O + hydrogen atom, [H]	423.8
C-H	[CH2]S(=O)(=O)C(C)(C)COC(C)=O + hydrogen atom, [H]	435.2